Reaction energies (computed, isolated molecules, 298.15 K, machine-learned potential, ±4 kJ/mol):

reaction,heat of reaction (kJ/mol),ΔG (kJ/mol)
COC(=O)c1cccc(C(C)C)c1SC + chlorine (ClCl) → COC(=O)c1cccc(C(C)C)c1SCCl + hydrogen chloride (Cl),-118.8,-114.4
COC(=O)c1cccc(C(C)C)c1SC + hydrogen peroxide (OO) → COC(=O)c1cccc(C(C)C)c1S(C)=O + water (O),-211.0,-202.2
COC(=O)c1cccc(C(C)C)c1SC + nitric acid (O[N+](=O)[O-]) → COC(=O)c1cc([N+](=O)[O-])cc(C(C)C)c1SC + water (O),-125.9,-119.1
COC(=O)c1cccc(C(C)C)c1SC + chlorine (ClCl) → COC(=O)c1c(Cl)ccc(C(C)C)c1SC + hydrogen chloride (Cl),-119.4,-117.9
COC(=O)c1cccc(C(C)C)c1SC + water (O) → methanol (CO) + CSc1c(C(=O)O)cccc1C(C)C,22.3,16.7
COC(=O)c1cccc(C(C)C)c1SC + methane (C) → propane (CCC) + COC(=O)c1cccc(C)c1SC,13.0,4.0
COC(=O)c1cccc(C(C)C)c1SC + methane (C) → methyl formate (COC=O) + CSc1c(C)cccc1C(C)C,25.8,14.9
COC(=O)c1cccc(C(C)C)c1SC + chlorine (ClCl) → COC(=O)c1cccc(C(C)CCl)c1SC + hydrogen chloride (Cl),-121.5,-117.9
COC(=O)c1cccc(C(F)(F)F)c1Br + water (O) → methanol (CO) + O=C(O)c1cccc(C(F)(F)F)c1Br,23.4,19.1
COC(=O)c1cccc(C(F)(F)F)c1Br + nitric acid (O[N+](=O)[O-]) → COC(=O)c1ccc([N+](=O)[O-])c(C(F)(F)F)c1Br + water (O),-73.7,-67.5
COC(=O)c1cccc(C(F)(F)F)c1Br + hydrogen chloride (Cl) → COC(=O)c1cccc(C(F)(F)F)c1Cl + hydrogen bromide (Br),2.1,2.1
COC(=O)c1cccc(C(F)(F)F)c1Br + chlorine (ClCl) → COC(=O)c1c(Cl)ccc(C(F)(F)F)c1Br + hydrogen chloride (Cl),-114.4,-111.9
COC(=O)c1cccc(C(F)(F)F)c1Br + nitric acid (O[N+](=O)[O-]) → COC(=O)c1cc([N+](=O)[O-])cc(C(F)(F)F)c1Br + water (O),-113.0,-107.0
COC(=O)c1cccc(C(F)(F)F)c1Br + methane (C) → methyl formate (COC=O) + Cc1cccc(C(F)(F)F)c1Br,10.4,1.5
COC(=O)c1cccc(C(F)(F)F)c1Br + chlorine (ClCl) → O=C(OCCl)c1cccc(C(F)(F)F)c1Br + hydrogen chloride (Cl),-109.6,-105.8
COC(=O)c1cccc(C(F)(F)F)c1Br + chlorine (ClCl) → COC(=O)c1ccc(Cl)c(C(F)(F)F)c1Br + hydrogen chloride (Cl),-85.7,-82.9
COC(=O)c1cccc(CO)c1-c1ccccc1 + water (O) → methanol (CO) + O=C(O)c1cccc(CO)c1-c1ccccc1,22.0,16.8
COC(=O)c1cccc(CO)c1-c1ccccc1 → COC(=O)c1cccc(C=O)c1-c1ccccc1 + hydrogen ([H][H]),63.7,26.7
COC(=O)c1cccc(CO)c1-c1ccccc1 + nitric acid (O[N+](=O)[O-]) → COC(=O)c1c([N+](=O)[O-])ccc(CO)c1-c1ccccc1 + water (O),-111.4,-105.8
COC(=O)c1cccc(CO)c1-c1ccccc1 + methane (C) → methyl formate (COC=O) + Cc1cccc(CO)c1-c1ccccc1,28.5,16.8
COC(=O)c1cccc(CO)c1-c1ccccc1 + chlorine (ClCl) → COC(=O)c1cccc(C(O)Cl)c1-c1ccccc1 + hydrogen chloride (Cl),-138.5,-135.6
COC(=O)c1cccc(CO)c1-c1ccccc1 + nitric acid (O[N+](=O)[O-]) → COC(=O)c1cccc(CO)c1-c1cccc([N+](=O)[O-])c1 + water (O),-126.4,-120.2
COC(=O)c1cccc(CO)c1-c1ccccc1 + methane (C) → methanol (CO) + COC(=O)c1cccc(C)c1-c1ccccc1,19.7,8.9
COC(=O)c1cccc(CO)c1-c1ccccc1 + chlorine (ClCl) → COC(=O)c1ccc(Cl)c(CO)c1-c1ccccc1 + hydrogen chloride (Cl),-118.3,-116.3
COC(=O)c1cccc(F)c1CN + chlorine (ClCl) → NCc1c(F)cccc1C(=O)OCCl + hydrogen chloride (Cl),-110.8,-108.9
COC(=O)c1cccc(F)c1CN + nitric acid (O[N+](=O)[O-]) → COC(=O)c1c([N+](=O)[O-])ccc(F)c1CN + water (O),-105.1,-98.6
COC(=O)c1cccc(F)c1CN + chlorine (ClCl) → COC(=O)c1cc(Cl)cc(F)c1CN + hydrogen chloride (Cl),-115.7,-113.7
COC(=O)c1cccc(F)c1CN + chlorine (ClCl) → COC(=O)c1cccc(F)c1C(N)Cl + hydrogen chloride (Cl),-135.3,-131.4
COC(=O)c1cccc(F)c1CN + methane (C) → methyl formate (COC=O) + Cc1cccc(F)c1CN,35.1,23.5
COC(=O)c1cccc(F)c1CN + nitric acid (O[N+](=O)[O-]) → COC(=O)c1ccc([N+](=O)[O-])c(F)c1CN + water (O),-93.4,-88.3
COC(=O)c1cccc(F)c1CN + water (O) → methanol (CO) + NCc1c(F)cccc1C(=O)O,16.2,14.0
COC(=O)c1cccc(F)c1CN + methane (C) → methylamine (CN) + COC(=O)c1cccc(F)c1C,19.5,9.6
COC(=O)c1cccc(OC(C)=O)c1CN + methane (C) → methylamine (CN) + COC(=O)c1cccc(OC(C)=O)c1C,20.1,10.7
COC(=O)c1cccc(OC(C)=O)c1CN + chlorine (ClCl) → COC(=O)c1ccc(Cl)c(OC(C)=O)c1CN + hydrogen chloride (Cl),-121.9,-118.1
COC(=O)c1cccc(OC(C)=O)c1CN + nitric acid (O[N+](=O)[O-]) → COC(=O)c1c([N+](=O)[O-])ccc(OC(C)=O)c1CN + water (O),-111.0,-102.7
COC(=O)c1cccc(OC(C)=O)c1CN + methane (C) → ethane (CC) + COC(=O)c1cccc(OC=O)c1CN,40.8,41.7
COC(=O)c1cccc(OC(C)=O)c1CN + chlorine (ClCl) → COC(=O)c1cc(Cl)cc(OC(C)=O)c1CN + hydrogen chloride (Cl),-122.9,-118.9
COC(=O)c1cccc(OC(C)=O)c1CN + chlorine (ClCl) → COC(=O)c1cccc(OC(C)=O)c1C(N)Cl + hydrogen chloride (Cl),-135.2,-129.7
COC(=O)c1cccc(OC(C)=O)c1CN + water (O) → CC(=O)Oc1cccc(C(=O)O)c1CN + methanol (CO),23.2,18.0
COC(=O)c1cccc(OC(C)=O)c1CN + chlorine (ClCl) → COC(=O)c1cccc(OC(=O)CCl)c1CN + hydrogen chloride (Cl),-97.0,-90.3
COC(=O)c1cccc(S(C)(=O)=O)c1[N+](=O)[O-] + methane (C) → methyl formate (COC=O) + Cc1cccc(S(C)(=O)=O)c1[N+](=O)[O-],18.2,7.3
COC(=O)c1cccc(S(C)(=O)=O)c1[N+](=O)[O-] + water (O) → methanol (CO) + CS(=O)(=O)c1cccc(C(=O)O)c1[N+](=O)[O-],26.2,21.2
COC(=O)c1cccc(S(C)(=O)=O)c1[N+](=O)[O-] + chlorine (ClCl) → COC(=O)c1cccc(S(=O)(=O)CCl)c1[N+](=O)[O-] + hydrogen chloride (Cl),-96.5,-93.5
COC(=O)c1cccc(S(C)(=O)=O)c1[N+](=O)[O-] + chlorine (ClCl) → COC(=O)c1c(Cl)ccc(S(C)(=O)=O)c1[N+](=O)[O-] + hydrogen chloride (Cl),-103.4,-101.3
COC(=O)c1cccc(S(C)(=O)=O)c1[N+](=O)[O-] + chlorine (ClCl) → CS(=O)(=O)c1cccc(C(=O)OCCl)c1[N+](=O)[O-] + hydrogen chloride (Cl),-112.1,-108.1
COC(=O)c1cccc(S(C)(=O)=O)c1[N+](=O)[O-] + nitric acid (O[N+](=O)[O-]) → COC(=O)c1cc([N+](=O)[O-])cc(S(C)(=O)=O)c1[N+](=O)[O-] + water (O),-105.8,-100.2
COC(=O)c1cccc(S(C)(=O)=O)c1[N+](=O)[O-] + nitric acid (O[N+](=O)[O-]) → COC(=O)c1c([N+](=O)[O-])ccc(S(C)(=O)=O)c1[N+](=O)[O-] + water (O),-89.7,-83.3
COC(=O)c1cccc(S(C)(=O)=O)c1[N+](=O)[O-] + 3 hydrogen ([H][H]) → COC(=O)c1cccc(S(C)(=O)=O)c1N + 2 water (O),-534.8,-519.0